Conformers, computed (gas phase, atoms numbered as in the SMILES, hydrogens last, machine-learned potential, ±0.1 kcal/mol)

COc1ccc([C@@H]2C=C[C@@H](N(C)C)C=C2)cc1:

conformer: shape | relative energy (kcal/mol)
1: C1-O2-C3-C4 0°; C5-C6-C7-C8 -119°; C9-C10-N11-C12 -164° | 0.00
2: C1-O2-C3-C4 180°; C5-C6-C7-C8 -118°; C9-C10-N11-C12 -164° | 0.13
3: C1-O2-C3-C4 -179°; C5-C6-C7-C8 62°; C9-C10-N11-C12 -178° | 3.18

CC(C)(C)c1csc(-c2ccccc2)n1:

1: C1-C2-C5-C6 0°; S7-C8-C9-C10 -180° | 0.00
2: C1-C2-C5-C6 -117°; S7-C8-C9-C10 -168° | 0.08